Electron affinities of radicals, calculated (isolated molecules, 298.15 K, from a machine-learned potential, ±1.9 kJ/mol)

radical                       anion                          electron affinity (kJ/mol)
CC(=O)CC(N)C[NH]              CC(=O)CC(N)C[NH-]              120
CC(=O)CC([NH])CN              CC(=O)CC([NH-])CN              127
NC(=O)[CH]OCO                 NC(=O)[CH-]OCO                 155
C=CC=N[O]                     C=CC=N[O-]                     175
CC(C)COC(=O)N[CH]S(C)(=O)=O   CC(C)COC(=O)N[CH-]S(C)(=O)=O   193
CC(=O)[CH]C(N)CN              CC(=O)[CH-]C(N)CN              193
[CH2]C(=O)CC(N)CN             [CH2-]C(=O)CC(N)CN             200
[CH2]S(=O)(=O)CNC(=O)OCC(C)C  [CH2-]S(=O)(=O)CNC(=O)OCC(C)C  241
NC(=O)COC[O]                  NC(=O)COC[O-]                  300
COC(=O)c1ncc([O])cn1          COC(=O)c1ncc([O-])cn1          324
[NH]C(=O)COCO                 [NH-]C(=O)COCO                 339
C#CC1=NC(C=O)=C[N]1           C#Cc1nc(C=O)c[n-]1             339
CC(C)COC(=O)[N]CS(C)(=O)=O    CC(C)COC(=O)[N-]CS(C)(=O)=O    340
[C]#Cc1nc(C=O)c[nH]1          [C-]#Cc1nc(C=O)c[nH]1          356